## Vibrations, calculated (isolated molecules, harmonic)

### CS(=O)(=O)[C@H]1CN[C@@H]2N[C@H]2CC[C@H]1B(O)O, C8H17BN2O4S

Harmonic vibrations (cm^-1): 42, 45, 73, 89, 143, 168, 190, 201, 213, 227, 268, 277, 291, 309, 338, 356, 387, 408, 435, 443, 464, 483, 493, 508, 548, 565, 600, 654, 714, 752, 807, 829, 842, 871, 886, 916, 955, 959, 962, 971, 974, 1027, 1032, 1034, 1062, 1079, 1096, 1124, 1135, 1155, 1158, 1177, 1218, 1230, 1242, 1258, 1274, 1277, 1302, 1322, 1343, 1354, 1356, 1362, 1365, 1382, 1392, 1412, 1417, 1456, 1460, 1480, 1491, 1501, 1518, 1530, 2975, 3031, 3034, 3052, 3054, 3056, 3066, 3088, 3105, 3110, 3144, 3169, 3186, 3502, 3506, 3859, 3867
Zero-point energy: 720.6 kJ/mol
Entropy at 298.15 K (vibrations below 60 cm^-1 counted as 60): 523.3 J/(mol K)
Rotational constants (GHz): 0.681, 0.392, 0.339

### CS(=O)(=O)[C@H]1CN[C@H]2NCC[C@@H]21, C7H14N2O2S

Harmonic vibrations (cm^-1): 43, 72, 95, 131, 198, 216, 226, 264, 274, 320, 354, 435, 499, 524, 548, 591, 616, 667, 749, 792, 818, 876, 892, 909, 920, 937, 965, 970, 998, 1012, 1033, 1087, 1101, 1139, 1157, 1177, 1197, 1201, 1211, 1246, 1255, 1292, 1297, 1310, 1338, 1349, 1353, 1366, 1381, 1400, 1426, 1439, 1461, 1462, 1470, 1499, 1504, 1532, 2921, 3034, 3047, 3055, 3061, 3079, 3086, 3087, 3116, 3139, 3167, 3175, 3491, 3564
Zero-point energy: 583.9 kJ/mol
Entropy at 298.15 K (vibrations below 60 cm^-1 counted as 60): 442.7 J/(mol K)
Rotational constants (GHz): 1.586, 0.600, 0.498